Conformers, calculated (isolated molecules, atoms numbered as in the SMILES, hydrogens last, ±0.4 kJ/mol)

COC[C@@](B(O)O)([C@H](OC)[Si](C)(C)C)[C@@H]1NC[C@](C)(F)CN1C=O

conformer	shape	ΔE (kJ/mol)
1	C1-O2-C3-C4 174°; O2-C3-C4-B5 -37°; C3-C4-B5-O6 -81°; C4-B5-O6-H30 176°; C4-B5-O7-H31 -10°; hydrogen bond O7-H···O9 1.89 Å	0.0
2	C1-O2-C3-C4 -113°; O2-C3-C4-B5 57°; C3-C4-B5-O6 -84°; C4-B5-O6-H30 -179°; C4-B5-O7-H31 -177°; hydrogen bond N16-H···O9 2.19 Å	5.1

COC[C@H](Br)c1cnn[nH]1

conformer	shape	ΔE (kJ/mol)
1	C1-O2-C3-C4 -176°; O2-C3-C4-Br5 67°; C3-C4-C6-C7 -135°; hydrogen bond N10-H···O2 2.20 Å	0.0
2	C1-O2-C3-C4 82°; O2-C3-C4-Br5 -177°; C3-C4-C6-C7 148°; hydrogen bond N10-H···O2 2.13 Å	6.0
3	C1-O2-C3-C4 178°; O2-C3-C4-Br5 -172°; C3-C4-C6-C7 -21°	8.3
4	C1-O2-C3-C4 -175°; O2-C3-C4-Br5 -171°; C3-C4-C6-C7 -79°	9.5
5	C1-O2-C3-C4 176°; O2-C3-C4-Br5 -65°; C3-C4-C6-C7 -99°	10.6

COC[C@H](C(=O)c1cc(OCC(=O)OC)nnn1)c1ccon1

conformer	shape	ΔE (kJ/mol)
1	C1-O2-C3-C4 171°; O2-C3-C4-C5 -72°; C3-C4-C5-O6 -14°; C4-C5-C7-C8 169°; C8-C9-O10-C11 178°	0.0
2	C1-O2-C3-C4 175°; O2-C3-C4-C5 -41°; C3-C4-C5-O6 133°; C4-C5-C7-C8 167°; C8-C9-O10-C11 -178°	2.9
3	C1-O2-C3-C4 67°; O2-C3-C4-C5 177°; C3-C4-C5-O6 -92°; C4-C5-C7-C8 176°; C8-C9-O10-C11 178°	4.0
4	C1-O2-C3-C4 -178°; O2-C3-C4-C5 -173°; C3-C4-C5-O6 -8°; C4-C5-C7-C8 165°; C8-C9-O10-C11 -179°	5.3
5	C1-O2-C3-C4 -76°; O2-C3-C4-C5 93°; C3-C4-C5-O6 -4°; C4-C5-C7-C8 164°; C8-C9-O10-C11 -177°	7.7

COC[C@](C)(C(=O)Oc1ccnnc1)[C@]1(C)C[C@H]2CCCC[C@@H]2S1

conformer	shape	ΔE (kJ/mol)
1	C1-O2-C3-C4 176°; O2-C3-C4-C5 59°; C3-C4-C6-O7 -43°; C4-C6-O8-C9 179°; C6-O8-C9-C10 49°; C17 on C18 equatorial; S24 on C23 equatorial	0.0
2	C1-O2-C3-C4 167°; O2-C3-C4-C5 54°; C3-C4-C6-O7 -31°; C4-C6-O8-C9 -179°; C6-O8-C9-C10 -122°; C17 on C18 equatorial; S24 on C23 equatorial	6.8
3	C1-O2-C3-C4 -180°; O2-C3-C4-C5 -64°; C3-C4-C6-O7 -58°; C4-C6-O8-C9 173°; C6-O8-C9-C10 -55°; C17 on C18 equatorial; S24 on C23 equatorial	7.3
4	C1-O2-C3-C4 172°; O2-C3-C4-C5 54°; C3-C4-C6-O7 -44°; C4-C6-O8-C9 179°; C6-O8-C9-C10 -118°; C17 on C18 equatorial; S24 on C23 equatorial	7.4
5	C1-O2-C3-C4 171°; O2-C3-C4-C5 54°; C3-C4-C6-O7 -49°; C4-C6-O8-C9 174°; C6-O8-C9-C10 121°; C17 on C18 equatorial; S24 on C23 equatorial	7.7

COC[C@](C)(C(=O)Oc1ccnnc1)[C@]1(C)C[C@@H]2CCCC[C@@H]2S1

conformer	shape	ΔE (kJ/mol)
1	C1-O2-C3-C4 179°; O2-C3-C4-C5 -67°; C3-C4-C6-O7 -32°; C4-C6-O8-C9 170°; C6-O8-C9-C10 41°; C17 on C18 equatorial; S24 on C23 axial	0.0
2	C1-O2-C3-C4 179°; O2-C3-C4-C5 69°; C3-C4-C6-O7 137°; C4-C6-O8-C9 -180°; C6-O8-C9-C10 45°	1.7
3	C1-O2-C3-C4 179°; O2-C3-C4-C5 67°; C3-C4-C6-O7 138°; C4-C6-O8-C9 -179°; C6-O8-C9-C10 -117°	3.2
4	C1-O2-C3-C4 -166°; O2-C3-C4-C5 -173°; C3-C4-C6-O7 3°; C4-C6-O8-C9 172°; C6-O8-C9-C10 133°	4.5
5	C1-O2-C3-C4 178°; O2-C3-C4-C5 -65°; C3-C4-C6-O7 -41°; C4-C6-O8-C9 170°; C6-O8-C9-C10 -54°	5.1

COCC(C)(C)[C@H]1CC[C@H](Cc2ccc3ccccc3c2)C[C@@H]1F

conformer	shape	ΔE (kJ/mol)
1	C1-O2-C3-C4 179°; O2-C3-C4-C5 176°; C3-C4-C7-C8 41°; C9-C10-C11-C12 64°; C10-C11-C12-C13 -98°; C4 on C7 equatorial; C11 on C10 equatorial; F24 on C23 equatorial	0.0
2	C1-O2-C3-C4 179°; O2-C3-C4-C5 179°; C3-C4-C7-C8 -87°; C9-C10-C11-C12 64°; C10-C11-C12-C13 -96°; C4 on C7 equatorial; C11 on C10 equatorial; F24 on C23 equatorial	0.1
3	C1-O2-C3-C4 178°; O2-C3-C4-C5 61°; C3-C4-C7-C8 161°; C9-C10-C11-C12 177°; C10-C11-C12-C13 99°; C4 on C7 equatorial; C11 on C10 equatorial; F24 on C23 equatorial	0.9
4	C1-O2-C3-C4 178°; O2-C3-C4-C5 178°; C3-C4-C7-C8 161°; C9-C10-C11-C12 -63°; C10-C11-C12-C13 -89°; C4 on C7 equatorial; C11 on C10 equatorial; F24 on C23 equatorial	2.6
5	C1-O2-C3-C4 179°; O2-C3-C4-C5 163°; C3-C4-C7-C8 39°; C9-C10-C11-C12 178°; C10-C11-C12-C13 -68°; C4 on C7 equatorial; C11 on C10 equatorial; F24 on C23 equatorial	4.8